**Bond dissociation enthalpy by substituent, calculated (gas phase, 298.15 K, ±0.6 kcal/mol)**

substituent: molecule | product | bond dissociation enthalpy (kcal/mol)
- dimethylamino: COc1cnc(N(C)C)cn1 | COc1cnc(N(C)C)[c]n1 + [H] | 105.7
- phenyl: COc1cnc(-c2ccccc2)cn1 | COc1cnc(-c2ccccc2)[c]n1 + [H] | 106.5
- tert-butyl: COc1cnc(C(C)(C)C)cn1 | COc1cnc(C(C)(C)C)[c]n1 + [H] | 107.0
- hydroxymethyl: COc1cnc(CO)cn1 | COc1cnc(CO)[c]n1 + [H] | 107.8
- benzyl: COc1cnc(Cc2ccccc2)cn1 | COc1cnc(Cc2ccccc2)[c]n1 + [H] | 107.9
- vinyl: C=Cc1cnc(OC)cn1 | C=Cc1[c]nc(OC)cn1 + [H] | 107.9
- isopropyl: COc1cnc(C(C)C)cn1 | COc1cnc(C(C)C)[c]n1 + [H] | 107.9
- methylthio: COc1cnc(SC)cn1 | COc1cnc(SC)[c]n1 + [H] | 108.0
- H: COc1cnccn1 | COc1cnc[c]n1 + [H] | 108.2
- hydroxy: COc1cnc(O)cn1 | COc1cnc(O)[c]n1 + [H] | 109.0
- acetoxy: COc1cnc(OC(C)=O)cn1 | COc1cnc(OC(C)=O)[c]n1 + [H] | 109.0
- fluoro: COc1cnc(F)cn1 | COc1cnc(F)[c]n1 + [H] | 109.2
- trifluoromethyl: COc1cnc(C(F)(F)F)cn1 | COc1cnc(C(F)(F)F)[c]n1 + [H] | 109.3
- chloro: COc1cnc(Cl)cn1 | COc1cnc(Cl)[c]n1 + [H] | 109.4
- methoxycarbonyl: COC(=O)c1cnc(OC)cn1 | COC(=O)c1[c]nc(OC)cn1 + [H] | 109.7
- formyl: COc1cnc(C=O)cn1 | COc1cnc(C=O)[c]n1 + [H] | 109.7
- acetamido: COc1cnc(NC(C)=O)cn1 | COc1cnc(NC(C)=O)[c]n1 + [H] | 110.0
- carbamoyl: COc1cnc(C(N)=O)cn1 | COc1cnc(C(N)=O)[c]n1 + [H] | 110.5
- carboxy: COc1cnc(C(=O)O)cn1 | COc1cnc(C(=O)O)[c]n1 + [H] | 110.6
- methylsulfonyl: COc1cnc(S(C)(=O)=O)cn1 | COc1cnc(S(C)(=O)=O)[c]n1 + [H] | 110.9

- vinyl: C=CC(N)C(=O)OCS(C)(=O)=O | C=C[C](N)C(=O)OCS(C)(=O)=O + [H] | 70.3
- cyano: CS(=O)(=O)COC(=O)C(N)C#N | CS(=O)(=O)COC(=O)[C](N)C#N + [H] | 73.0
- carbamoyl: CS(=O)(=O)COC(=O)C(N)C(N)=O | CS(=O)(=O)COC(=O)[C](N)C(N)=O + [H] | 73.2
- acetamido: CC(=O)NC(N)C(=O)OCS(C)(=O)=O | CC(=O)N[C](N)C(=O)OCS(C)(=O)=O + [H] | 76.4
- mercapto: CS(=O)(=O)COC(=O)C(N)S | CS(=O)(=O)COC(=O)[C](N)S + [H] | 76.9
- cyclopropyl: CS(=O)(=O)COC(=O)C(N)C1CC1 | CS(=O)(=O)COC(=O)[C](N)C1CC1 + [H] | 77.2
- methyl: CC(N)C(=O)OCS(C)(=O)=O | C[C](N)C(=O)OCS(C)(=O)=O + [H] | 77.7
- carboxy: CS(=O)(=O)COC(=O)C(N)C(=O)O | CS(=O)(=O)COC(=O)[C](N)C(=O)O + [H] | 77.7
- hydroxy: CS(=O)(=O)COC(=O)C(N)O | CS(=O)(=O)COC(=O)[C](N)O + [H] | 77.9
- isopropyl: CC(C)C(N)C(=O)OCS(C)(=O)=O | CC(C)[C](N)C(=O)OCS(C)(=O)=O + [H] | 78.1
- ethyl: CCC(N)C(=O)OCS(C)(=O)=O | CC[C](N)C(=O)OCS(C)(=O)=O + [H] | 78.2
- H: CS(=O)(=O)COC(=O)CN | CS(=O)(=O)COC(=O)[CH]N + [H] | 79.2
- nitro: CS(=O)(=O)COC(=O)C(N)[N+](=O)[O-] | CS(=O)(=O)COC(=O)[C](N)[N+](=O)[O-] + [H] | 79.4
- methylthio: CSC(N)C(=O)OCS(C)(=O)=O | CS[C](N)C(=O)OCS(C)(=O)=O + [H] | 80.0
- methoxy: COC(N)C(=O)OCS(C)(=O)=O | CO[C](N)C(=O)OCS(C)(=O)=O + [H] | 80.6
- methylsulfonyl: CS(=O)(=O)COC(=O)C(N)S(C)(=O)=O | CS(=O)(=O)COC(=O)[C](N)S(C)(=O)=O + [H] | 81.0
- trifluoromethyl: CS(=O)(=O)COC(=O)C(N)C(F)(F)F | CS(=O)(=O)COC(=O)[C](N)C(F)(F)F + [H] | 81.4
- bromo: CS(=O)(=O)COC(=O)C(N)Br | CS(=O)(=O)COC(=O)[C](N)Br + [H] | 85.6
- acetoxy: CC(=O)OC(N)C(=O)OCS(C)(=O)=O | CC(=O)O[C](N)C(=O)OCS(C)(=O)=O + [H] | 86.1
- fluoro: CS(=O)(=O)COC(=O)C(N)F | CS(=O)(=O)COC(=O)[C](N)F + [H] | 87.3